**Electron affinities of radicals (computed, gas phase, 298.15 K, machine-learned potential, ±0.02 eV)**

| radical | anion | electron affinity (eV) |
| --- | --- | --- |
| CCC([O])CN=[N+]=[N-] | CCC([O-])CN=[N+]=[N-] | 2.469 |